Geometry (computed, isolated molecules, Å, at the energy minimum)

32
C10H18O4
H 2.07 -3.48 0.38
O 1.16 -3.28 0.14
H -0.14 0.95 -1.92
C 1.48 4.06 0.51
C -0.62 -0.98 -1.08
H -1.39 -1.37 2.27
C -1.39 -0.87 1.30
H 0.97 0.44 -0.66
C -0.87 1.25 0.09
H 0.17 -3.54 -1.60
C -0.84 0.54 1.45
H -1.66 -0.93 -1.41
H -1.42 1.11 2.17
H -2.44 -0.80 0.99
O -0.22 -3.05 -2.33
C 0.75 -2.08 0.80
C -0.63 -1.71 0.28
H 0.20 0.51 1.81
H 1.24 -1.64 -1.95
O -1.09 3.64 0.34
H 2.56 3.95 0.50
H -1.91 1.34 -0.23
C 0.17 -1.71 -2.16
H -1.16 -2.65 0.15
H 1.14 4.45 1.46
C -0.38 2.67 0.25
H 0.70 -2.25 1.87
O 0.97 2.74 0.31
C -0.09 0.45 -0.95
H 1.48 -1.29 0.61
H -0.00 -1.21 -3.12
H 1.15 4.72 -0.29
SMILES: COC(=O)[C@@H]1CC[C@H](CO)[C@H](CO)C1

28
C9H15ClO2S
H 1.80 1.08 -0.83
H 2.98 -0.69 0.33
C 2.85 0.49 2.96
H -4.11 0.15 -2.52
C 1.95 -0.85 0.04
H 1.23 -1.45 1.97
C -3.96 1.06 -1.94
H 2.66 -0.36 3.62
H -4.10 1.93 -2.56
H 3.67 0.27 2.29
H -0.12 0.66 -2.31
H -4.64 1.07 -1.10
H -1.08 -0.55 1.70
H -0.67 -1.76 0.50
C 0.11 -0.05 -1.51
O -2.97 -0.79 -0.38
Cl 1.90 -2.58 -0.49
C 1.58 0.06 -1.13
C 1.02 -0.67 1.24
S 1.35 0.92 2.06
O -2.60 1.13 -1.48
C -2.23 0.10 -0.69
H 2.22 -0.18 -1.98
C -0.45 -0.75 0.83
H -0.62 1.25 0.02
H -0.10 -1.06 -1.89
C -0.78 0.22 -0.30
H 3.11 1.36 3.56
SMILES: COC(=O)[C@@H]1CC[C@H](Cl)[C@@H](SC)C1

28
C9H15ClO2S
H 0.68 1.33 2.47
H -2.64 -3.22 -1.27
H 3.71 0.31 -1.26
H -0.54 2.60 2.42
H -0.72 0.62 -1.20
H -1.59 0.33 2.46
H -1.99 1.18 0.99
C -0.11 1.78 1.85
H -2.51 -3.91 0.35
H -1.34 -4.38 -0.91
C 3.03 0.50 -2.09
H 1.36 3.02 0.86
H 3.62 0.79 -2.96
C 1.11 1.20 -0.26
C 0.05 0.16 -0.59
H 2.48 -0.41 -2.33
S 1.92 1.87 -1.73
O -2.79 -1.33 0.52
H 1.90 0.73 0.34
C -1.95 -3.58 -0.51
Cl -0.61 3.32 -0.33
O -1.03 -2.54 -0.15
C -1.60 -1.44 0.37
H 0.22 -0.90 1.27
C -0.57 -0.40 0.71
C 0.56 2.33 0.60
H 0.49 -0.66 -1.16
C -1.17 0.73 1.54
SMILES: COC(=O)[C@@H]1CC[C@H](Cl)[C@H](SC)C1

30
C10H15ClO4
O -0.84 3.46 -1.57
C -0.92 2.66 -2.47
H -0.60 -1.81 0.70
H 2.46 -2.79 3.76
H 0.86 -3.18 4.39
O 0.93 -2.81 2.35
H 1.72 -1.81 -0.09
C -0.08 0.95 -1.07
C 0.64 -1.50 2.39
H 0.01 -1.07 -1.73
C 0.68 -0.34 -1.27
C -1.42 2.96 -3.85
H -1.70 4.00 -3.92
H -2.28 2.32 -4.06
C -0.69 0.28 1.25
O 0.84 -0.80 3.35
H 1.71 -4.36 3.37
Cl -2.50 -0.27 -0.72
C 0.07 -1.03 1.07
H -1.70 1.78 0.07
C -1.22 0.82 -0.07
H -0.02 1.02 1.68
H 1.50 -0.16 -1.97
C 1.21 -0.86 0.06
H -0.65 2.72 -4.58
H -1.51 0.16 1.95
O -0.55 1.37 -2.36
H 1.94 -0.15 0.47
C 1.53 -3.31 3.55
H 0.58 1.73 -0.68
SMILES: COC(=O)[C@@H]1CC[C@@H](OC(C)=O)[C@@H](Cl)C1

30
C10H15ClO4
H -1.49 1.40 0.83
O -0.81 0.90 -2.93
C -1.33 -0.03 -0.75
H 0.76 1.38 4.58
O -1.29 -1.28 -2.75
H -2.39 -0.26 -0.64
C -1.06 -1.39 -4.16
H 0.86 1.70 -1.09
H -0.11 -0.13 4.38
C 1.50 0.15 3.01
O 0.69 0.65 2.05
C -0.55 -1.11 0.01
C -1.05 1.36 -0.17
Cl 1.79 -0.98 -1.40
H 0.61 2.62 0.38
H -0.02 -1.17 -4.38
C 0.93 -0.81 0.17
H 2.26 0.78 0.72
H 1.51 -0.14 5.11
C -1.09 -0.05 -2.25
C 0.88 0.32 4.37
C 1.19 0.59 0.70
H -1.54 2.11 -0.78
C 0.44 1.65 -0.09
H -1.70 -0.70 -4.70
H -0.97 -1.17 1.02
H -0.69 -2.08 -0.46
H 1.40 -1.54 0.83
O 2.56 -0.36 2.78
H -1.30 -2.42 -4.41
SMILES: COC(=O)[C@@H]1CC[C@@H](OC(C)=O)[C@H](Cl)C1

30
C10H15ClO4
H -3.07 0.79 -3.78
O 1.46 -1.65 2.48
C 1.68 -1.28 1.20
O 1.84 -2.07 0.31
H 0.64 -3.52 2.11
C 2.00 0.66 -0.37
H 2.89 0.16 -0.74
H -0.91 -0.60 0.57
H 2.18 1.73 -0.37
H -4.42 1.46 -2.82
C -0.45 0.96 -0.82
H -3.82 -0.20 -2.54
H 0.49 1.93 1.57
O -1.49 0.54 -1.72
H -1.70 0.94 0.91
C 0.85 0.36 -1.32
C 0.37 0.84 1.54
C -3.54 0.82 -2.80
C 1.69 0.23 1.07
H 0.73 -0.71 -1.45
C 1.44 -3.07 2.69
H 1.28 -3.20 3.75
O -2.69 2.35 -1.15
Cl 1.24 1.02 -2.93
H 2.39 -3.50 2.38
C -0.76 0.48 0.59
C -2.56 1.35 -1.80
H 0.14 0.51 2.55
H -0.39 2.05 -0.84
H 2.49 0.58 1.72
SMILES: COC(=O)[C@@H]1CC[C@H](OC(C)=O)[C@@H](Cl)C1